Relaxed molecules, calculated positions (Å). Atoms in no particular order

atom x y z
H1 1.556 1.895 -1.293
C2 1.977 0.998 -0.836
C3 1.302 0.209 1.412
C4 -0.315 -0.005 -0.492
H5 2.909 1.263 -0.342
H6 -0.917 -1.545 0.914
H7 2.200 0.304 -1.649
C8 1.000 0.385 0.124
H9 -0.763 0.878 -0.955
C10 -2.605 -1.021 -0.227
H11 -0.124 -0.687 -1.325
H12 2.266 0.509 1.798
C13 -1.318 -0.640 0.447
H14 -1.573 0.026 1.278
H15 0.609 -0.231 2.114
H16 -3.362 -1.487 0.431
O17 -2.842 -0.853 -1.398

Bonds of each atom but hydrogen, with their lengths:
C2: H1 1.091, H5 1.088, H7 1.092, C8 1.501
C3: C8 1.335, H12 1.081, H15 1.080
C4: C8 1.504, H9 1.093, H11 1.093, C13 1.514
C8: C2 1.501, C3 1.335, C4 1.504
C10: C13 1.502, H16 1.106, O17 1.206
C13: C4 1.514, H6 1.094, C10 1.502, H14 1.095
O17: C10 1.206

Double bonds: C3=C8, C10=O17

SMILES: C=C(C)CCC=O

Atoms in the order of the SMILES: C3, C8, C2, C4, C13, C10, O17

---

atom x y z
C1 -0.971 2.861 -0.387
C2 0.371 4.661 1.264
H3 3.452 -4.940 -1.721
C4 2.640 -5.559 -1.352
O5 1.805 -4.802 -0.466
O6 -1.271 -1.504 1.721
C7 -2.361 0.777 0.898
C8 -0.258 3.556 1.815
H9 -3.027 1.348 0.255
H10 0.314 -3.401 0.958
O11 -1.622 -0.063 0.015
H12 -0.242 3.367 2.878
C13 -1.082 -1.169 0.583
C14 -0.338 3.981 -0.926
H15 3.020 -6.382 -0.759
H16 -2.900 0.169 1.616
H17 0.892 5.353 1.910
O18 -1.525 1.603 1.635
H19 -1.455 2.154 -1.044
O20 1.409 -3.393 -2.174
C21 1.242 -3.724 -1.027
H22 -0.365 4.134 -1.995
H23 2.058 -5.925 -2.192
C24 0.332 4.882 -0.111
C25 0.395 -3.005 -0.044
C26 -0.933 2.661 0.988
H27 -0.157 -1.493 -1.400
C28 -0.244 -1.892 -0.400
H29 0.823 5.743 -0.539

Bonds of each atom but hydrogen, with their lengths:
C1: C14 1.395, H19 1.080, C26 1.390
C2: C8 1.386, H17 1.081, C24 1.393
C4: H3 1.086, O5 1.434, H15 1.083, H23 1.085
O5: C4 1.434, C21 1.339
O6: C13 1.201
C7: H9 1.088, O11 1.425, H16 1.084, O18 1.387
C8: C2 1.386, H12 1.080, C26 1.393
O11: C7 1.425, C13 1.356
C13: O6 1.201, O11 1.356, C28 1.480
C14: C1 1.395, H22 1.080, C24 1.387
O18: C7 1.387, C26 1.374
O20: C21 1.205
C21: O5 1.339, O20 1.205, C25 1.483
C24: C2 1.393, C14 1.387, H29 1.080
C25: H10 1.080, C21 1.483, C28 1.332
C26: C1 1.390, C8 1.393, O18 1.374
C28: C13 1.480, C25 1.332, H27 1.080

Double bonds: O6=C13, O20=C21, C25=C28
Aromatic bonds: C1:C14, C1:C26, C2:C8, C2:C24, C8:C26, C14:C24

SMILES: COC(=O)/C=C/C(=O)OCOc1ccccc1

Atoms in the order of the SMILES: C4, O5, C21, O20, C25, C28, C13, O6, O11, C7, O18, C26, C8, C2, C24, C14, C1

---

atom x y z
C1 1.157 -0.307 0.986
C2 0.317 -1.013 2.062
H3 2.137 -0.771 0.894
H4 -0.327 -0.295 2.573
C5 -0.587 -1.961 1.289
C6 0.371 -0.473 -0.348
H7 -1.371 -1.767 -0.747
Cl8 0.331 -3.441 0.821
C9 -0.949 -1.163 0.051
H10 0.266 3.890 -1.902
H11 -1.682 -0.407 0.341
C12 0.157 0.778 -1.070
C13 -0.262 3.066 -2.377
H14 0.090 2.985 -3.403
H15 0.915 -1.526 2.811
H16 0.926 -1.151 -0.997
H17 1.309 0.743 1.221
H18 -1.322 3.311 -2.401
C19 -0.036 1.817 -1.654
H20 -1.444 -2.317 1.852

Bonds of each atom but hydrogen, with their lengths:
C1: C2 1.537, H3 1.088, C6 1.557, H17 1.087
C2: C1 1.537, H4 1.092, C5 1.521, H15 1.087
C5: C2 1.521, Cl8 1.803, C9 1.517, H20 1.085
C6: C1 1.557, C9 1.542, C12 1.460, H16 1.090
Cl8: C5 1.803
C9: C5 1.517, C6 1.542, H7 1.086, H11 1.092
C12: C6 1.460, C19 1.207
C13: H10 1.088, H14 1.088, H18 1.088, C19 1.461
C19: C12 1.207, C13 1.461

Triple bond: C12#C19

SMILES: CC#C[C@H]1CC[C@H](Cl)C1

Atoms in the order of the SMILES: C13, C19, C12, C6, C1, C2, C5, Cl8, C9

---

atom x y z
H1 2.691 -0.609 -0.535
H2 0.530 -1.492 -0.465
C3 2.361 -0.008 -1.386
H4 -0.444 1.912 0.275
C5 0.167 -0.776 -1.209
H6 0.155 -1.260 -2.194
N7 -1.387 0.075 0.535
C8 0.678 0.796 1.683
H9 2.942 0.909 -1.431
C10 -1.232 -0.322 -0.850
H11 -1.236 1.672 1.846
C12 -0.645 1.187 1.065
H13 1.255 1.645 2.090
O14 1.099 -0.330 1.750
H15 -1.509 0.509 -1.502
H16 2.516 -0.576 -2.308
C17 -2.130 -0.654 1.405
H18 -2.639 -1.502 0.924
O19 -2.249 -0.400 2.586
O20 1.005 0.360 -1.243
H21 -1.930 -1.139 -1.035

Bonds of each atom but hydrogen, with their lengths:
C3: H1 1.093, H9 1.086, H16 1.094, O20 1.412
C5: H2 1.095, H6 1.098, C10 1.514, O20 1.412
N7: C10 1.449, C12 1.438, C17 1.357
C8: C12 1.512, H13 1.104, O14 1.204
C10: C5 1.514, N7 1.449, H15 1.092, H21 1.090
C12: H4 1.091, N7 1.438, C8 1.512, H11 1.093
O14: C8 1.204
C17: N7 1.357, H18 1.100, O19 1.214
O19: C17 1.214
O20: C3 1.412, C5 1.412

Double bonds: C8=O14, C17=O19

SMILES: COCCN(C=O)CC=O

Atoms in the order of the SMILES: C3, O20, C5, C10, N7, C17, O19, C12, C8, O14